# Bonds broken and formed (calculated, gas phase, 298.15 K, bond dissociation enthalpies in kcal/mol, machine-learned potential, ±0.5 kcal/mol)

C#CC1C=CCCC1 + hydrogen fluoride, F → fluoroacetylene, C#CF + cyclohexene, C1=CCCCC1
Broken: C-C in C#CC1C=CCCC1 108.2, F-H in hydrogen fluoride, F 136.3
Formed: C-F in fluoroacetylene, C#CF 129.6, C-H in cyclohexene, C1=CCCCC1 83.9
ΔH = 244.5 - 213.5 = 31.0 kcal/mol